Isomers of C11H20O (computed, isolated molecules, 298.15 K, ±0.2 kcal/mol):

isomer: ΔH relative to the lowest isomer listed (kcal/mol)
- CC(C)[C@H]1CCC[C@@H](C2CC2)O1: 0.0
- CC(C)[C@H]1CCC[C@H](C2CC2)O1: 2.9